## Computed conformers (gas phase, atoms numbered as in the SMILES, hydrogens last, ±0.1 kcal/mol)

### C=CC/C=C/C=C/COC

conformer: shape | energy above the lowest (kcal/mol)
1: C1-C2-C3-C4 -119°; C2-C3-C4-C5 -116°; C4-C5-C6-C7 180°; C6-C7-C8-O9 122°; C7-C8-O9-C10 -70° | 0.00
2: C1-C2-C3-C4 11°; C2-C3-C4-C5 -118°; C4-C5-C6-C7 -180°; C6-C7-C8-O9 -122°; C7-C8-O9-C10 70° | 0.14
3: C1-C2-C3-C4 10°; C2-C3-C4-C5 -115°; C4-C5-C6-C7 -180°; C6-C7-C8-O9 122°; C7-C8-O9-C10 -70° | 0.14
4: C1-C2-C3-C4 10°; C2-C3-C4-C5 -116°; C4-C5-C6-C7 -180°; C6-C7-C8-O9 0°; C7-C8-O9-C10 179° | 0.34
5: C1-C2-C3-C4 -117°; C2-C3-C4-C5 9°; C4-C5-C6-C7 180°; C6-C7-C8-O9 0°; C7-C8-O9-C10 -180° | 0.47

### C=CC/C=C/C=C\COC

1: C1-C2-C3-C4 -116°; C2-C3-C4-C5 -118°; C4-C5-C6-C7 180°; C6-C7-C8-O9 121°; C7-C8-O9-C10 -71° | 0.00
2: C1-C2-C3-C4 -116°; C2-C3-C4-C5 -116°; C4-C5-C6-C7 -180°; C6-C7-C8-O9 -120°; C7-C8-O9-C10 72° | 0.00
3: C1-C2-C3-C4 -11°; C2-C3-C4-C5 117°; C4-C5-C6-C7 -180°; C6-C7-C8-O9 -121°; C7-C8-O9-C10 71° | 0.11
4: C1-C2-C3-C4 11°; C2-C3-C4-C5 -115°; C4-C5-C6-C7 -179°; C6-C7-C8-O9 -120°; C7-C8-O9-C10 72° | 0.14
5: C1-C2-C3-C4 -116°; C2-C3-C4-C5 -118°; C4-C5-C6-C7 179°; C6-C7-C8-O9 -132°; C7-C8-O9-C10 -178° | 0.38

### C=CC/C=C\C=C/COC

1: C1-C2-C3-C4 12°; C2-C3-C4-C5 -106°; C4-C5-C6-C7 -176°; C6-C7-C8-O9 -122°; C7-C8-O9-C10 71° | 0.00
2: C1-C2-C3-C4 -117°; C2-C3-C4-C5 -113°; C4-C5-C6-C7 -178°; C6-C7-C8-O9 -121°; C7-C8-O9-C10 72° | 0.03
3: C1-C2-C3-C4 -12°; C2-C3-C4-C5 104°; C4-C5-C6-C7 178°; C6-C7-C8-O9 -119°; C7-C8-O9-C10 71° | 0.06
4: C1-C2-C3-C4 -13°; C2-C3-C4-C5 105°; C4-C5-C6-C7 177°; C6-C7-C8-O9 137°; C7-C8-O9-C10 177° | 0.34
5: C1-C2-C3-C4 -116°; C2-C3-C4-C5 -112°; C4-C5-C6-C7 -179°; C6-C7-C8-O9 -133°; C7-C8-O9-C10 -178° | 0.34